# Effects of one substituent, calculated (gas phase, 298.15 K, from a machine-learned potential, ±0.03 eV)

## Bond dissociation enthalpy

substituent	molecule	product	bond dissociation enthalpy (eV)
dimethylamino	COP(=O)(OC)c1cccc(CN(C)C)c1	COP(=O)(OC)c1c[c]cc(CN(C)C)c1 + [H]	4.882
cyano	COP(=O)(OC)c1cccc(CC#N)c1	COP(=O)(OC)c1c[c]cc(CC#N)c1 + [H]	4.907
ethyl	CCCc1cccc(P(=O)(OC)OC)c1	CCCc1c[c]cc(P(=O)(OC)OC)c1 + [H]	4.884
acetyl	COP(=O)(OC)c1cccc(CC(C)=O)c1	COP(=O)(OC)c1c[c]cc(CC(C)=O)c1 + [H]	4.896
methoxycarbonyl	COC(=O)Cc1cccc(P(=O)(OC)OC)c1	COC(=O)Cc1c[c]cc(P(=O)(OC)OC)c1 + [H]	4.899
carboxy	COP(=O)(OC)c1cccc(CC(=O)O)c1	COP(=O)(OC)c1c[c]cc(CC(=O)O)c1 + [H]	4.900
H	COP(=O)(OC)c1cccc(C)c1	COP(=O)(OC)c1c[c]cc(C)c1 + [H]	4.886
aminomethyl	COP(=O)(OC)c1cccc(CCN)c1	COP(=O)(OC)c1c[c]cc(CCN)c1 + [H]	4.889

## Imine formation with methylamine with CN

substituent	molecule	product	reaction enthalpy (eV)
2-hydroxyethyl	O=C(CBr)CCO	CN=C(CBr)CCO + O	-0.110
H	O=CCBr	CN=CCBr + O	-0.289
benzyl	O=C(CBr)Cc1ccccc1	CN=C(CBr)Cc1ccccc1 + O	-0.079
hydroxymethyl	O=C(CO)CBr	CN=C(CO)CBr + O	-0.127
allyl	C=CCC(=O)CBr	C=CCC(CBr)=NC + O	-0.115
aminomethyl	NCC(=O)CBr	CN=C(CN)CBr + O	-0.069

## Proton affinity

substituent	molecule	product	proton affinity (eV)
2-hydroxyethyl	COC(CCO)(Cc1ccc(C#N)cc1)OC	COC(CCO)(Cc1ccc(C#N)cc1)[OH+]C	8.936
acetyl	COC(Cc1ccc(C#N)cc1)(OC)C(C)=O	COC(Cc1ccc(C#N)cc1)([OH+]C)C(C)=O	8.589
H	COC(Cc1ccc(C#N)cc1)OC	COC(Cc1ccc(C#N)cc1)[OH+]C	8.493
cyanomethyl	COC(CC#N)(Cc1ccc(C#N)cc1)OC	COC(CC#N)(Cc1ccc(C#N)cc1)[OH+]C	8.151
chloro	COC(Cl)(Cc1ccc(C#N)cc1)OC	COC(Cl)(Cc1ccc(C#N)cc1)[OH+]C	8.185
methylsulfonyl	COC(Cc1ccc(C#N)cc1)(OC)S(C)(=O)=O	COC(Cc1ccc(C#N)cc1)([OH+]C)S(C)(=O)=O	8.343